Bond dissociation enthalpies (computed, isolated molecules, 298.15 K, some bonds left out, machine-learned potential, ±1.9 kJ/mol):

C=CCC#CCC=C:

bond	radicals formed	bond dissociation enthalpy (kJ/mol)
C-C	vinyl radical, [CH]=C + [CH2]C#CCC=C	373
C-C	allyl radical, [CH2]C=C + [C]#CCC=C	460
C-H	[CH]=CCC#CCC=C + hydrogen atom, [H]	469
C-H	C=[C]CC#CCC=C + hydrogen atom, [H]	456
C-H	C=C[CH]C#CCC=C + hydrogen atom, [H]	330

C#CCCN=C:

bond	radicals formed	bond dissociation enthalpy (kJ/mol)
C-C	[C]#C + [CH2]CN=C	526
C-C	C#C[CH2] + [CH2]N=C	280
C-N	C#CC[CH2] + C=[N]	312
C-H	[C]#CCCN=C + hydrogen atom, [H]	557
C-H	C#C[CH]CN=C + hydrogen atom, [H]	377
C-H	C#CC[CH]N=C + hydrogen atom, [H]	362
C-H	[CH]=NCCC#C + hydrogen atom, [H]	409

CS(=O)(=O)CON=O:

bond	radicals formed	bond dissociation enthalpy (kJ/mol)
C-S	methyl radical, [CH3] + O=NOC[S](=O)=O	303
C-S	C[S](=O)=O + [CH2]ON=O	276
C-O	[CH2]S(C)(=O)=O + [O]N=O	246
N-O	CS(=O)(=O)C[O] + [N]=O	175
C-H	[CH2]S(=O)(=O)CON=O + hydrogen atom, [H]	439

O=C(O)C1CCN(S)C1:

bond	radicals formed	bond dissociation enthalpy (kJ/mol)
C-O	O=[C]C1CCN(S)C1 + hydroxyl radical, [OH]	459
C-C	O=[C]O + SN1C[CH]CC1	377
N-S	O=C(O)C1CC[N]C1 + sulfanyl radical, [SH]	250
O-H	[O]C(=O)C1CCN(S)C1 + hydrogen atom, [H]	459
C-H	O=C(O)[C]1CCN(S)C1 + hydrogen atom, [H]	377
C-H	O=C(O)C1[CH]CN(S)C1 + hydrogen atom, [H]	415
C-H	O=C(O)C1C[CH]N(S)C1 + hydrogen atom, [H]	388
S-H	O=C(O)C1CCN([S])C1 + hydrogen atom, [H]	292
C-H	O=C(O)C1[CH]N(S)CC1 + hydrogen atom, [H]	382

CSCCCN(C)C:

bond	radicals formed	bond dissociation enthalpy (kJ/mol)
C-S	methyl radical, [CH3] + CN(C)CCC[S]	294
C-S	C[S] + [CH2]CCN(C)C	306
C-C	[CH2]SC + [CH2]CN(C)C	342
C-C	[CH2]CSC + [CH2]N(C)C	336
C-N	[CH2]CCSC + C[N]C	333
C-N	C[N]CCCSC + methyl radical, [CH3]	327
C-H	[CH2]SCCCN(C)C + hydrogen atom, [H]	388
C-H	CS[CH]CCN(C)C + hydrogen atom, [H]	389
C-H	CSC[CH]CN(C)C + hydrogen atom, [H]	407
C-H	CSCC[CH]N(C)C + hydrogen atom, [H]	385
C-H	[CH2]N(C)CCCSC + hydrogen atom, [H]	387

C=CCC(=NO)C(=O)O:

bond	radicals formed	bond dissociation enthalpy (kJ/mol)
C-C	vinyl radical, [CH]=C + [CH2]C(=NO)C(=O)O	366
C-C	allyl radical, [CH2]C=C + O=C(O)[C]=NO	360
N-O	C=CCC(=[N])C(=O)O + hydroxyl radical, [OH]	270
C-C	C=CC[C]=NO + O=[C]O	405
C-O	C=CCC([C]=O)=NO + hydroxyl radical, [OH]	460
C-H	[CH]=CCC(=NO)C(=O)O + hydrogen atom, [H]	467
C-H	C=[C]CC(=NO)C(=O)O + hydrogen atom, [H]	456
C-H	C=C[CH]C(=NO)C(=O)O + hydrogen atom, [H]	357
O-H	C=CCC(=N[O])C(=O)O + hydrogen atom, [H]	359
O-H	C=CCC(=NO)C([O])=O + hydrogen atom, [H]	465

CSC=C=CS(C)(=O)=O:

bond	radicals formed	bond dissociation enthalpy (kJ/mol)
C-S	methyl radical, [CH3] + CS(=O)(=O)C=C=C[S]	298
C-S	C[S] + [CH]=C=CS(C)(=O)=O	281
C-S	[CH]=C=CSC + C[S](=O)=O	233
C-S	CSC=C=C[S](=O)=O + methyl radical, [CH3]	297
C-H	[CH2]SC=C=CS(C)(=O)=O + hydrogen atom, [H]	410
C-H	CS[C]=C=CS(C)(=O)=O + hydrogen atom, [H]	368
C-H	CSC=C=[C]S(C)(=O)=O + hydrogen atom, [H]	378
C-H	[CH2]S(=O)(=O)C=C=CSC + hydrogen atom, [H]	435

CC(=O)C(O)CC#N:

bond	radicals formed	bond dissociation enthalpy (kJ/mol)
C-C	methyl radical, [CH3] + N#CCC(O)[C]=O	371
C-C	acetyl radical, C[C]=O + N#CC[CH]O	341
C-O	CC(=O)[CH]CC#N + hydroxyl radical, [OH]	376
C-C	CC(=O)[CH]O + [CH2]C#N	268
C-C	[CH2]C(O)C(C)=O + [C]#N	502
C-H	[CH2]C(=O)C(O)CC#N + hydrogen atom, [H]	401
C-H	CC(=O)[C](O)CC#N + hydrogen atom, [H]	343
O-H	CC(=O)C([O])CC#N + hydrogen atom, [H]	448
C-H	CC(=O)C(O)[CH]C#N + hydrogen atom, [H]	390